Computed conformers (gas phase, atoms numbered as in the SMILES, hydrogens last, from a machine-learned potential, ±0.4 kJ/mol):

COC/C=C/[C@@H](O)CCl:

conformer: shape | energy above the lowest (kJ/mol)
1: C1-O2-C3-C4 69°; O2-C3-C4-C5 -124°; C4-C5-C6-O7 -5°; C5-C6-O7-H18 175°; C5-C6-C8-Cl9 177° | 0.00
2: C1-O2-C3-C4 83°; O2-C3-C4-C5 10°; C4-C5-C6-O7 -3°; C5-C6-O7-H18 176°; C5-C6-C8-Cl9 177° | 0.49
3: C1-O2-C3-C4 -71°; O2-C3-C4-C5 120°; C4-C5-C6-O7 5°; C5-C6-O7-H18 67°; C5-C6-C8-Cl9 -65° | 0.72
4: C1-O2-C3-C4 82°; O2-C3-C4-C5 7°; C4-C5-C6-O7 125°; C5-C6-O7-H18 171°; C5-C6-C8-Cl9 -178° | 1.63
5: C1-O2-C3-C4 178°; O2-C3-C4-C5 128°; C4-C5-C6-O7 133°; C5-C6-O7-H18 172°; C5-C6-C8-Cl9 -178° | 1.77

COC/C=C\[C@@H](O)CN:

1: C1-O2-C3-C4 -69°; O2-C3-C4-C5 -50°; C4-C5-C6-O7 -19°; C5-C6-O7-H18 59°; C5-C6-C8-N9 174°; hydrogen bond O7-H···O2 1.84 Å | 0.00
2: C1-O2-C3-C4 -71°; O2-C3-C4-C5 121°; C4-C5-C6-O7 132°; C5-C6-O7-H18 157°; C5-C6-C8-N9 -171°; hydrogen bond O7-H···N9 2.14 Å | 0.21
3: C1-O2-C3-C4 -178°; O2-C3-C4-C5 -59°; C4-C5-C6-O7 -9°; C5-C6-O7-H18 51°; C5-C6-C8-N9 176°; hydrogen bond O7-H···O2 1.83 Å | 1.03
4: C1-O2-C3-C4 -177°; O2-C3-C4-C5 -59°; C4-C5-C6-O7 -8°; C5-C6-O7-H18 52°; C5-C6-C8-N9 172°; hydrogen bond O7-H···O2 1.84 Å | 1.58
5: C1-O2-C3-C4 -180°; O2-C3-C4-C5 67°; C4-C5-C6-O7 -5°; C5-C6-O7-H18 -41°; C5-C6-C8-N9 -65°; hydrogen bond O7-H···O2 1.85 Å | 3.36

COC/C=C/[C@@H](O)Cl:

1: C1-O2-C3-C4 179°; O2-C3-C4-C5 1°; C4-C5-C6-O7 -124°; C5-C6-O7-H17 50° | 0.00
2: C1-O2-C3-C4 72°; O2-C3-C4-C5 -123°; C4-C5-C6-O7 129°; C5-C6-O7-H17 179° | 0.12
3: C1-O2-C3-C4 -73°; O2-C3-C4-C5 118°; C4-C5-C6-O7 7°; C5-C6-O7-H17 55° | 0.31
4: C1-O2-C3-C4 177°; O2-C3-C4-C5 127°; C4-C5-C6-O7 10°; C5-C6-O7-H17 54° | 0.67
5: C1-O2-C3-C4 178°; O2-C3-C4-C5 128°; C4-C5-C6-O7 130°; C5-C6-O7-H17 179° | 1.43

COC/C=C\[C@@H](O)F:

1: C1-O2-C3-C4 -173°; O2-C3-C4-C5 58°; C4-C5-C6-O7 -74°; C5-C6-O7-H17 49°; hydrogen bond O7-H···O2 1.88 Å | 0.00
2: C1-O2-C3-C4 -66°; O2-C3-C4-C5 -40°; C4-C5-C6-O7 -19°; C5-C6-O7-H17 52°; hydrogen bond O7-H···O2 1.74 Å | 0.72
3: C1-O2-C3-C4 179°; O2-C3-C4-C5 -9°; C4-C5-C6-O7 73°; C5-C6-O7-H17 -69°; hydrogen bond O7-H···O2 2.00 Å | 14.66
4: C1-O2-C3-C4 179°; O2-C3-C4-C5 -34°; C4-C5-C6-O7 85°; C5-C6-O7-H17 -66°; hydrogen bond O7-H···O2 2.06 Å | 14.74
5: C1-O2-C3-C4 -74°; O2-C3-C4-C5 126°; C4-C5-C6-O7 -117°; C5-C6-O7-H17 46° | 15.61

COC/C=C/[C@@H](O)OC(C)=O:

1: C1-O2-C3-C4 -71°; O2-C3-C4-C5 122°; C4-C5-C6-O7 126°; C5-C6-O7-H20 -173°; C5-C6-O8-C9 176°; hydrogen bond O7-H···O11 2.13 Å | 0.00
2: C1-O2-C3-C4 71°; O2-C3-C4-C5 -125°; C4-C5-C6-O7 127°; C5-C6-O7-H20 -173°; C5-C6-O8-C9 175°; hydrogen bond O7-H···O11 2.14 Å | 0.23
3: C1-O2-C3-C4 -82°; O2-C3-C4-C5 -10°; C4-C5-C6-O7 7°; C5-C6-O7-H20 -172°; C5-C6-O8-C9 174°; hydrogen bond O7-H···O11 2.13 Å | 0.90
4: C1-O2-C3-C4 -178°; O2-C3-C4-C5 -128°; C4-C5-C6-O7 124°; C5-C6-O7-H20 -174°; C5-C6-O8-C9 175°; hydrogen bond O7-H···O11 2.13 Å | 1.13
5: C1-O2-C3-C4 179°; O2-C3-C4-C5 126°; C4-C5-C6-O7 -129°; C5-C6-O7-H20 -169°; C5-C6-O8-C9 174°; hydrogen bond O7-H···O11 2.16 Å | 2.69

COC/C=C\[C@@H](O)OC(C)=O:

1: C1-O2-C3-C4 -72°; O2-C3-C4-C5 153°; C4-C5-C6-O7 30°; C5-C6-O7-H20 -173°; C5-C6-O8-C9 175°; hydrogen bond O7-H···O11 2.13 Å | 0.00
2: C1-O2-C3-C4 -179°; O2-C3-C4-C5 -63°; C4-C5-C6-O7 3°; C5-C6-O7-H20 43°; C5-C6-O8-C9 82°; hydrogen bond O7-H···O2 1.82 Å | 0.49
3: C1-O2-C3-C4 -178°; O2-C3-C4-C5 -65°; C4-C5-C6-O7 5°; C5-C6-O7-H20 43°; C5-C6-O8-C9 82°; hydrogen bond O7-H···O2 1.83 Å | 0.56
4: C1-O2-C3-C4 -180°; O2-C3-C4-C5 166°; C4-C5-C6-O7 -94°; C5-C6-O7-H20 -168°; C5-C6-O8-C9 174°; hydrogen bond O7-H···O11 2.15 Å | 2.82